**House of single atoms of Al, Cl and H, Al4H9Cl3, calculated**

Start (Å):
H -3.12 0.02 0.06
H -1.77 -0.05 0.06
Cl -0.08 -0.02 -0.02
H 1.23 0.08 0.01
H 2.71 -0.06 0.07
Al 3.06 1.03 -0.05
Al 3.09 2.63 -0.05
Al 3.19 3.98 0.06
Cl 2.24 5.22 0.01
H 1.15 6.20 0.05
H 0.08 7.17 -0.04
H -0.91 6.42 -0.01
H -1.93 5.48 -0.02
Al -2.97 4.35 0.05
H -3.11 2.94 -0.02
Cl -3.11 1.44 -0.12

Relaxed: Al4HCl, 3 H2 (hydrogen) and 2 HCl (hydrogen chloride)
Energy released: 4372 kJ/mol, ±2%

* * *

**House of single atoms of H, H16**

Start (Å):
H -2.78 -0.04 -0.01
H -1.56 0.04 -0.01
H -0.10 0.03 -0.05
H 1.08 0.05 -0.01
H 2.45 -0.07 0.08
H 2.88 0.94 -0.05
H 2.76 2.34 0.00
H 2.77 3.55 -0.03
H 2.00 4.55 -0.01
H 1.08 5.50 0.06
H 0.00 6.54 -0.06
H -0.74 5.89 -0.05
H -1.75 4.81 0.06
H -2.57 3.90 -0.02
H -2.78 2.64 0.06
H -2.78 1.34 0.02

Relaxed: 8 H2 (hydrogen)
Energy released: 13.9 eV, ±2%

Relaxed positions (Å):
H -3.33 -1.65 -0.05
H -2.60 -1.54 -0.01
H 0.09 -0.03 -0.11
H 0.82 -0.11 -0.08
H 3.75 -0.96 0.10
H 4.11 -0.33 -0.04
H 3.32 2.47 0.06
H 3.80 3.03 -0.03
H 1.88 5.32 0.09
H 1.51 5.96 0.07
H -0.39 8.31 -0.19
H -0.95 7.82 -0.22
H -2.24 5.21 0.21
H -2.89 5.00 -0.08
H -3.41 2.10 0.21
H -3.51 1.39 0.04

* * *

**Snake of single atoms of N, N12**

Start (Å):
N 0.06 -0.06 -0.04
N 0.67 1.09 0.07
N 1.74 1.71 -0.07
N 2.71 0.99 0.13
N 3.42 -0.30 0.04
N 4.20 -1.20 0.04
N 5.37 -1.76 0.10
N 6.21 -0.88 -0.00
N 6.90 0.36 -0.05
N 7.74 1.35 0.05
N 9.03 1.69 0.01
N 9.75 0.53 -0.14

Relaxed: N10 and N2
Energy released: 394 kcal/mol, ±2%

Heated to 2200 K, 1.5 ps at each temperature: 2 N3 and 3 N2 (nitrogen)

* * *

**Spring of single atoms of Cl, Na and O, Na11Cl7O6**

Start (Å):
Cl 2.52 1.87 0.30
Na 0.74 3.00 0.93
Na -1.21 2.95 1.29
O -2.73 1.62 1.74
O -3.17 -0.18 2.11
Cl -2.39 -2.06 2.62
Cl -0.68 -3.10 2.97
O 1.42 -2.92 3.35
Na 2.75 -1.46 3.81
Na 3.22 0.51 4.31
Cl 2.20 2.39 4.72
Cl 0.36 3.03 5.16
Na -1.70 2.71 5.63
Cl -3.06 1.19 5.98
Cl -3.14 -0.88 6.43
Na -1.88 -2.52 6.96
O -0.04 -3.21 7.26
Na 1.80 -2.54 7.65
Na 3.10 -0.93 8.19
Na 2.97 1.12 8.63
O 1.75 2.68 8.95
O -0.16 3.09 9.38
Na -1.99 2.43 9.90
Na -3.14 0.65 10.28

Relaxed: Na11Cl7O6
Energy released: 3794 kJ/mol, ±2%

Relaxed positions (Å):
Cl (3.13, 0.36, 2.79); Na (2.32, 2.79, 2.28); Na (-2.30, 2.80, 3.17); O (-3.51, 2.99, 5.05); O (-2.92, 1.77, 5.03); Cl (-0.46, -0.95, 5.45); Cl (3.27, -4.19, 5.23); O (2.23, -2.89, 5.53); Na (1.64, -1.39, 3.96); Na (4.19, 1.49, 4.94); Cl (3.47, 3.91, 4.37); Cl (-0.04, 3.82, 2.56); Na (-2.62, 2.95, 7.13); Cl (-2.34, 0.74, 8.45); Cl (-4.74, -2.17, 5.39); Na (-3.55, -4.24, 6.16); O (-1.53, -4.76, 6.69); Na (0.17, -3.48, 6.27); Na (3.88, -1.82, 6.61); Na (0.96, 4.37, 5.00); O (-0.66, 3.98, 6.55); O (0.14, 2.90, 6.51); Na (-0.03, 0.81, 7.34); Na (-3.12, -0.33, 6.10)

* * *

**Stick-man of single atoms of H and O, H10O9**

Start (Å):
H (1.14, 0.02, 0.06); H (0.56, 0.95, 0.11); H (-0.65, 0.87, 0.03); H (-1.09, -0.06, 0.09); H (-0.53, -0.86, 0.08); H (0.50, -1.09, -0.01); O (-0.00, -2.20, -0.13); O (-0.08, -3.30, -0.03); O (-0.12, -4.36, -0.01); H (-2.47, -1.82, 0.17); H (-1.54, -1.96, -0.01); H (1.55, -1.78, 0.06); H (2.59, -1.40, -0.01); O (-1.80, -7.36, 0.04); O (-1.22, -6.69, -0.09); O (-0.78, -5.64, 0.01); O (0.84, -5.69, -0.07); O (1.31, -6.45, -0.05); O (1.74, -7.24, -0.02)

Relaxed: 3 O3 and 5 H2 (hydrogen)
Energy released: 1485 kcal/mol, ±2%

Heated to 2200 K, 1.5 ps at each temperature: O3, 5 H2, 2 O2 (oxygen) and 2 O

* * *

**Tree of single atoms of H and O, H6O6**

Start (Å):
O -0.06 0.08 -0.01
H -0.00 1.05 -0.03
O -0.04 2.00 -0.03
H 0.04 2.93 -0.03
O 0.05 3.95 -0.06
H -0.02 4.95 -0.01
O -2.16 2.10 0.03
H -1.11 1.79 -0.00
O 1.06 1.72 -0.08
H 2.21 2.16 0.02
O -1.40 3.86 0.03
H 1.36 3.90 -0.05

Relaxed: H2O2, H2O, HO2 and HO
Energy released: 509 kcal/mol, ±2%

Relaxed positions (Å):
O -0.75 -0.28 0.25
H 0.14 0.09 0.11
O 0.61 2.41 0.81
H 0.78 3.24 0.31
O 0.51 4.70 -0.53
H -0.43 4.52 -0.64
O -2.15 2.35 0.05
H -1.23 2.11 0.31
O 1.50 1.49 0.13
H 2.20 1.40 0.78
O -2.09 3.59 -0.39
H 0.86 4.87 -1.41